Calculated conformers (isolated molecules, atoms numbered as in the SMILES, hydrogens last, ±0.4 kJ/mol)

COCC[C@H](O)[C@H](O)Br:

| conformer | shape | relative energy (kJ/mol) |
| --- | --- | --- |
| 1 | C1-O2-C3-C4 78°; O2-C3-C4-C5 70°; C3-C4-C5-O6 57°; C4-C5-O6-H18 -92°; C4-C5-C7-O8 69°; hydrogen bond O6-H···O8 2.28 Å; hydrogen bond O8-H···O2 1.71 Å | 0.00 |
| 2 | C1-O2-C3-C4 -180°; O2-C3-C4-C5 60°; C3-C4-C5-O6 -72°; C4-C5-O6-H18 42°; C4-C5-C7-O8 174°; hydrogen bond O6-H···O2 1.93 Å; hydrogen bond O8-H···O6 2.10 Å | 1.59 |
| 3 | C1-O2-C3-C4 179°; O2-C3-C4-C5 51°; C3-C4-C5-O6 176°; C4-C5-O6-H18 -59°; C4-C5-C7-O8 179°; hydrogen bond O8-H···O6 2.18 Å | 1.96 |
| 4 | C1-O2-C3-C4 -179°; O2-C3-C4-C5 -66°; C3-C4-C5-O6 -161°; C4-C5-O6-H18 -65°; C4-C5-C7-O8 -177°; hydrogen bond O8-H···O6 2.24 Å | 4.74 |
| 5 | C1-O2-C3-C4 -178°; O2-C3-C4-C5 -178°; C3-C4-C5-O6 -64°; C4-C5-O6-H18 -61°; C4-C5-C7-O8 -177°; hydrogen bond O8-H···O6 2.24 Å | 7.60 |

COCC[C@H](O)[C@H](O)Cl:

| conformer | shape | relative energy (kJ/mol) |
| --- | --- | --- |
| 1 | C1-O2-C3-C4 77°; O2-C3-C4-C5 70°; C3-C4-C5-O6 56°; C4-C5-O6-H18 -93°; C4-C5-C7-O8 70°; hydrogen bond O6-H···O8 2.24 Å; hydrogen bond O8-H···O2 1.72 Å | 0.00 |
| 2 | C1-O2-C3-C4 179°; O2-C3-C4-C5 59°; C3-C4-C5-O6 -72°; C4-C5-O6-H18 42°; C4-C5-C7-O8 173°; hydrogen bond O6-H···O2 1.93 Å; hydrogen bond O8-H···O6 2.09 Å | 1.58 |
| 3 | C1-O2-C3-C4 72°; O2-C3-C4-C5 48°; C3-C4-C5-O6 176°; C4-C5-O6-H18 -57°; C4-C5-C7-O8 178°; hydrogen bond O8-H···O6 2.17 Å | 7.98 |
| 4 | C1-O2-C3-C4 -80°; O2-C3-C4-C5 -64°; C3-C4-C5-O6 -68°; C4-C5-O6-H18 -61°; C4-C5-C7-O8 -179°; hydrogen bond O8-H···O6 2.22 Å | 9.56 |
| 5 | C1-O2-C3-C4 175°; O2-C3-C4-C5 42°; C3-C4-C5-O6 180°; C4-C5-O6-H18 -179°; C4-C5-C7-O8 -61°; hydrogen bond O8-H···O2 2.00 Å | 9.63 |

COCC[C@H](O)[C@@H](O)Cl:

| conformer | shape | relative energy (kJ/mol) |
| --- | --- | --- |
| 1 | C1-O2-C3-C4 -179°; O2-C3-C4-C5 -77°; C3-C4-C5-O6 -161°; C4-C5-O6-H18 -73°; C4-C5-C7-O8 -63°; hydrogen bond O8-H···O2 1.72 Å | 0.00 |
| 2 | C1-O2-C3-C4 177°; O2-C3-C4-C5 -63°; C3-C4-C5-O6 -66°; C4-C5-O6-H18 169°; C4-C5-C7-O8 65°; hydrogen bond O8-H···O6 2.23 Å | 1.87 |
| 3 | C1-O2-C3-C4 179°; O2-C3-C4-C5 51°; C3-C4-C5-O6 171°; C4-C5-O6-H18 171°; C4-C5-C7-O8 62°; hydrogen bond O8-H···O6 2.26 Å | 4.15 |
| 4 | C1-O2-C3-C4 -179°; O2-C3-C4-C5 60°; C3-C4-C5-O6 -71°; C4-C5-O6-H18 43°; C4-C5-C7-O8 169°; hydrogen bond O6-H···O2 1.91 Å; hydrogen bond O8-H···O6 2.02 Å | 9.17 |
| 5 | C1-O2-C3-C4 179°; O2-C3-C4-C5 -52°; C3-C4-C5-O6 72°; C4-C5-O6-H18 -44°; C4-C5-C7-O8 175°; hydrogen bond O6-H···O2 1.94 Å; hydrogen bond O8-H···O6 2.09 Å | 9.85 |